Relaxed molecules: calculated positions (nm); atoms in no particular order

{"atoms": ["H", "N", "H", "H", "H", "H", "H", "C", "H", "N", "N", "C", "O", "O", "C", "C", "H", "O", "C", "O", "H", "C", "H", "H"],
 "positions": [[-0.1165, 0.2482, 0.0268], [-0.202, -0.0049, -0.0058], [0.4356, -0.0604, 0.1611], [0.2149, 0.0052, -0.082], [-0.2101, 0.0694, -0.203], [-0.104, 0.2825, -0.1472], [-0.0514, -0.1182, -0.1021], [0.2302, -0.0691, 0.1104], [-0.0653, -0.1412, 0.074], [0.1664, -0.0134, 0.0038], [-0.3088, -0.0947, -0.0082], [0.0337, 0.0394, 0.0166], [-0.4161, -0.0515, -0.0466], [0.1736, -0.0854, 0.217], [-0.2156, 0.1057, -0.0999], [-0.0709, -0.0687, -0.0064], [-0.3117, 0.1536, -0.0844], [0.0235, 0.1413, -0.0803], [-0.1034, 0.2037, -0.0724], [-0.2872, -0.2073, 0.0325], [0.409, -0.0864, -0.0126], [0.3733, -0.1103, 0.0873], [0.0213, 0.0801, 0.1174], [0.3815, -0.2175, 0.104]]}

Bonds of each atom but hydrogen, with their lengths:
N2: N11 0.1396, C15 0.1458, C16 0.1458
C8: N10 0.1361, O14 0.1218, C22 0.1507
N10: H4 0.1003, C8 0.1361, C12 0.1434
N11: N2 0.1396, O13 0.1219, O20 0.1217
C12: N10 0.1434, C16 0.1522, O18 0.1410, H23 0.1094
O13: N11 0.1219
O14: C8 0.1218
C15: N2 0.1458, H5 0.1094, H17 0.1085, C19 0.1515
C16: N2 0.1458, H7 0.1095, H9 0.1084, C12 0.1522
O18: C12 0.1410, C19 0.1416
C19: H1 0.1095, H6 0.1087, C15 0.1515, O18 0.1416
O20: N11 0.1217
C22: H3 0.1087, C8 0.1507, H21 0.1087, H24 0.1088

Double bonds: C8=O14, N11=O13

SMILES: CC(=O)N[C@@H]1CN([N+](=O)[O-])CCO1

Atoms in the order of the SMILES: C22, C8, O14, N10, C12, C16, N2, N11, O13, O20, C15, C19, O18


{"atoms": ["H", "C", "H", "H", "H", "C", "H", "H", "N", "C", "O", "H", "H", "H", "C", "C", "Si", "H", "H", "C"],
 "positions": [[-0.0041, 0.0463, -0.2345], [0.2234, 0.0194, -0.0066], [-0.1838, 0.0268, 0.2187], [-0.1609, 0.1164, -0.1965], [-0.1247, -0.2348, 0.0608], [-0.0608, 0.0981, -0.157], [-0.0593, -0.2257, -0.1028], [-0.2825, 0.0914, 0.0877], [0.45, -0.0902, 0.061], [0.1029, -0.0066, 0.0746], [0.1738, 0.1204, 0.0791], [0.1216, -0.0662, 0.1638], [-0.0139, 0.1949, -0.1389], [-0.1441, 0.1831, 0.1474], [-0.1804, 0.0828, 0.1252], [-0.125, -0.1761, -0.0311], [-0.0703, -0.0008, 0.0006], [0.2143, 0.0394, -0.1126], [-0.2262, -0.1783, -0.0716], [0.3498, -0.0403, 0.0323]]}

Bonds of each atom but hydrogen, with their lengths:
C2: C10 0.1476, O11 0.1414, H18 0.1083, C20 0.1451
C6: H1 0.1091, H4 0.1092, H13 0.1091, Si17 0.1863
N9: C20 0.1156
C10: C2 0.1476, O11 0.1455, H12 0.1089, Si17 0.1884
O11: C2 0.1414, C10 0.1455
C15: H3 0.1090, H8 0.1091, H14 0.1090, Si17 0.1861
C16: H5 0.1090, H7 0.1092, Si17 0.1864, H19 0.1090
Si17: C6 0.1863, C10 0.1884, C15 0.1861, C16 0.1864
C20: C2 0.1451, N9 0.1156

Triple bond: N9#C20

SMILES: C[Si](C)(C)[C@@H]1O[C@H]1C#N

Atoms in the order of the SMILES: C6, Si17, C16, C15, C10, O11, C2, C20, N9